Calculated bond lengths and angles (gas phase, atoms numbered as in the SMILES, hydrogens last)

O=C1N[C@H](B(O)O)[C@@H]1O

| bond | length (Å) |
| --- | --- |
| O1=C2 | 1.204 |
| C2-N3 | 1.361 |
| N3-C4 | 1.489 |
| C4-B5 | 1.592 |
| B5-O6 | 1.361 |
| B5-O7 | 1.351 |
| C4-C8 | 1.552 |
| C8-O9 | 1.413 |
| C8-C2 | 1.538 |

| angle | value (degrees) |
| --- | --- |
| O1-C2-N3 | 134.6 |
| O1-C2-C8 | 133.8 |
| N3-C2-C8 | 91.5 |
| C2-N3-C4 | 95.4 |
| N3-C4-B5 | 113.2 |
| N3-C4-C8 | 86.2 |
| B5-C4-C8 | 119.5 |
| C4-B5-O6 | 115.5 |
| C4-B5-O7 | 124.2 |
| O6-B5-O7 | 120.3 |
| C4-C8-O9 | 116.3 |
| C4-C8-C2 | 86.1 |
| O9-C8-C2 | 114.4 |

C=C[C@H](OC/C=C\C#N)[Si](C)(C)C

| bond | length (Å) |
| --- | --- |
| C1=C2 | 1.333 |
| C2-C3 | 1.496 |
| C3-O4 | 1.431 |
| O4-C5 | 1.420 |
| C5-C6 | 1.496 |
| C6=C7 | 1.338 |
| C7-C8 | 1.432 |
| C8#N9 | 1.159 |
| C3-Si10 | 1.904 |
| Si10-C11 | 1.866 |
| Si10-C12 | 1.867 |
| Si10-C13 | 1.861 |

| angle | value (degrees) |
| --- | --- |
| C1-C2-C3 | 124.9 |
| C2-C3-O4 | 112.6 |
| C2-C3-Si10 | 112.3 |
| O4-C3-Si10 | 105.5 |
| C3-O4-C5 | 112.7 |
| O4-C5-C6 | 110.1 |
| C5-C6-C7 | 125.2 |
| C6-C7-C8 | 122.5 |
| C7-C8-N9 | 178.7 |
| C3-Si10-C11 | 107.6 |
| C3-Si10-C12 | 108.5 |
| C3-Si10-C13 | 107.9 |
| C11-Si10-C12 | 110.6 |
| C11-Si10-C13 | 111.0 |

OCCc1nnncc1CN[C@H]1NCC[C@H]2CCN[C@]21O

| bond | length (Å) |
| --- | --- |
| O1-C2 | 1.410 |
| C2-C3 | 1.522 |
| C3-C4 | 1.503 |
| C4:N5 | 1.336 |
| N5:N6 | 1.327 |
| N6:N7 | 1.312 |
| N7:C8 | 1.341 |
| C8:C9 | 1.379 |
| C9-C10 | 1.501 |
| C10-N11 | 1.447 |
| N11-C12 | 1.458 |
| C12-N13 | 1.447 |
| N13-C14 | 1.470 |
| C14-C15 | 1.532 |
| C15-C16 | 1.523 |
| C16-C17 | 1.529 |
| C17-C18 | 1.526 |
| C18-N19 | 1.472 |
| N19-C20 | 1.458 |
| C20-O21 | 1.418 |
| C9:C4 | 1.396 |
| C20-C12 | 1.541 |
| C20-C16 | 1.550 |

| angle | value (degrees) |
| --- | --- |
| O1-C2-C3 | 112.5 |
| C2-C3-C4 | 114.1 |
| C3-C4-N5 | 117.1 |
| C3-C4-C9 | 122.2 |
| N5-C4-C9 | 120.7 |
| C4-N5-N6 | 121.1 |
| N5-N6-N7 | 121.0 |
| N6-N7-C8 | 119.5 |
| N7-C8-C9 | 122.9 |
| C8-C9-C10 | 123.3 |
| C8-C9-C4 | 114.7 |
| C10-C9-C4 | 122.0 |
| C9-C10-N11 | 112.3 |
| C10-N11-C12 | 112.2 |

OCCc1nnncc1CN[C@H]1NCC[C@H]2CCN[C@@]21O

| bond | length (Å) |
| --- | --- |
| O1-C2 | 1.408 |
| C2-C3 | 1.525 |
| C3-C4 | 1.503 |
| C4:N5 | 1.340 |
| N5:N6 | 1.322 |
| N6:N7 | 1.316 |
| N7:C8 | 1.337 |
| C8:C9 | 1.381 |
| C9-C10 | 1.507 |
| C10-N11 | 1.465 |
| N11-C12 | 1.455 |
| C12-N13 | 1.454 |
| N13-C14 | 1.468 |
| C14-C15 | 1.536 |
| C15-C16 | 1.515 |
| C16-C17 | 1.522 |
| C17-C18 | 1.539 |
| C18-N19 | 1.492 |
| N19-C20 | 1.448 |
| C20-O21 | 1.427 |
| C9:C4 | 1.394 |
| C20-C12 | 1.524 |
| C20-C16 | 1.521 |

| angle | value (degrees) |
| --- | --- |
| O1-C2-C3 | 112.7 |
| C2-C3-C4 | 113.9 |
| C3-C4-N5 | 116.3 |
| C3-C4-C9 | 123.3 |
| N5-C4-C9 | 120.4 |
| C4-N5-N6 | 121.5 |
| N5-N6-N7 | 121.1 |
| N6-N7-C8 | 119.1 |
| N7-C8-C9 | 123.4 |
| C8-C9-C10 | 121.1 |
| C8-C9-C4 | 114.6 |
| C10-C9-C4 | 124.3 |
| C9-C10-N11 | 114.8 |
| C10-N11-C12 | 114.4 |

OCCc1nnncc1CN[C@H]1NCC[C@@H]2CCN[C@@]21O

| bond | length (Å) |
| --- | --- |
| O1-C2 | 1.411 |
| C2-C3 | 1.543 |
| C3-C4 | 1.494 |
| C4:N5 | 1.337 |
| N5:N6 | 1.326 |
| N6:N7 | 1.316 |
| N7:C8 | 1.339 |
| C8:C9 | 1.378 |
| C9-C10 | 1.501 |
| C10-N11 | 1.464 |
| N11-C12 | 1.451 |
| C12-N13 | 1.458 |
| N13-C14 | 1.470 |
| C14-C15 | 1.526 |
| C15-C16 | 1.527 |
| C16-C17 | 1.530 |
| C17-C18 | 1.551 |
| C18-N19 | 1.479 |
| N19-C20 | 1.465 |
| C20-O21 | 1.402 |
| C9:C4 | 1.397 |
| C20-C12 | 1.534 |
| C20-C16 | 1.529 |

| angle | value (degrees) |
| --- | --- |
| O1-C2-C3 | 112.3 |
| C2-C3-C4 | 112.3 |
| C3-C4-N5 | 117.3 |
| C3-C4-C9 | 121.8 |
| N5-C4-C9 | 120.9 |
| C4-N5-N6 | 120.7 |
| N5-N6-N7 | 121.5 |
| N6-N7-C8 | 119.1 |
| N7-C8-C9 | 123.1 |
| C8-C9-C10 | 122.4 |
| C8-C9-C4 | 114.7 |
| C10-C9-C4 | 122.9 |
| C9-C10-N11 | 111.4 |
| C10-N11-C12 | 112.7 |

C=C/C=C/C=C/C=C/[C@H]1CO1

| bond | length (Å) |
| --- | --- |
| C1=C2 | 1.340 |
| C2-C3 | 1.447 |
| C3=C4 | 1.349 |
| C4-C5 | 1.441 |
| C5=C6 | 1.349 |
| C6-C7 | 1.444 |
| C7=C8 | 1.342 |
| C8-C9 | 1.468 |
| C9-C10 | 1.466 |
| C10-O11 | 1.425 |
| O11-C9 | 1.438 |

| angle | value (degrees) |
| --- | --- |
| C1-C2-C3 | 123.7 |
| C2-C3-C4 | 123.6 |
| C3-C4-C5 | 123.7 |
| C4-C5-C6 | 123.9 |
| C5-C6-C7 | 123.5 |
| C6-C7-C8 | 124.0 |
| C7-C8-C9 | 123.0 |
| C8-C9-C10 | 121.3 |
| C8-C9-O11 | 116.1 |
| C10-C9-O11 | 58.8 |
| C9-C10-O11 | 59.6 |
| C10-O11-C9 | 61.6 |